Electron affinities of radicals, calculated (gas phase, 298.15 K, from a machine-learned potential, ±0.5 kcal/mol):

| radical | anion | electron affinity (kcal/mol) |
| --- | --- | --- |
| COCC([NH])CS(C)(=O)=O | COCC([NH-])CS(C)(=O)=O | 40.4 |
| COCC(N)[CH]S(C)(=O)=O | COCC(N)[CH-]S(C)(=O)=O | 49.4 |
| [CH2]S(=O)(=O)CC(N)COC | [CH2-]S(=O)(=O)CC(N)COC | 54.6 |
| O=C([N]CF)OCBr | O=C([N-]CF)OCBr | 82.4 |